Calculated reaction energies (isolated molecules, 298.15 K, from a machine-learned potential, ±0.6 kcal/mol)

reaction	reaction enthalpy (kcal/mol)	Gibbs energy of reaction (kcal/mol)
CC(C)C1C=CCC=C1 + Cl = CC(C)C1C=CCC(Cl)C1	-14.3	-3.2
CC(C)C1C=CCC=C1 + Br = CC(C)C1C=CCCC1Br	-16.0	-4.8
CC(C)C1C=CCC=C1 + Br = CC(C)C1C=CCC(Br)C1	-16.2	-5.1
CC(C)C1C=CCC=C1 + BrBr = CC(C)C1C=CCC(Br)C1Br	-28.2	-15.9
CC(C)C1C=CCC=C1 + ClCl = CC(CCl)C1C=CCC=C1 + Cl	-29.1	-28.4
CC(C)C1C=CCC=C1 + C = CC + CCC1C=CCC=C1	3.9	2.8
CC(C)C1C=CCC=C1 + Cl = CC(C)C1C=CCCC1Cl	-14.1	-2.9
CC(C)C1C=CCC=C1 + ClCl = CC(C)C1(Cl)C=CCC=C1 + Cl	-32.6	-31.8
CC1C=CCC=C1 + Cl = CC1C=CCC(Cl)C1	-15.0	-3.9
CC1C=CCC=C1 + Cl = CC1C=CCCC1Cl	-15.1	-4.0
CC1C=CCC=C1 + O = CC1C=CCC(O)C1	-9.3	2.3
CC1C=CCC=C1 + [H][H] = CC1C=CCCC1	-27.0	-17.8
CC1C=CCC=C1 + ClCl = CC1(Cl)C=CCC=C1 + Cl	-33.0	-32.3
CC1C=CCC=C1 + ClCl = CC1C=CC(Cl)C=C1 + Cl	-30.4	-29.9
CC1C=CCC=C1 + O = CC1C=CCCC1O	-9.3	2.2
CC1C=CCC=C1 + Br = CC1C=CCCC1Br	-16.9	-5.8
CCC1C=CCC=C1 + O = CCC1C=CCCC1O	-8.7	3.2
CCC1C=CCC=C1 + Cl = CCC1C=CCCC1Cl	-14.5	-3.3
CCC1C=CCC=C1 + BrBr = CCC1C=CCC(Br)C1Br	-28.0	-15.7
CCC1C=CCC=C1 + ClCl = ClCCC1C=CCC=C1 + Cl	-28.9	-28.5
CCC1C=CCC=C1 + C = CC + CC1C=CCC=C1	2.7	1.9
CCC1C=CCC=C1 + Br = CCC1C=CCC(Br)C1	-16.5	-5.5
CCC1C=CCC=C1 + [H][H] = CCC1C=CCCC1	-26.6	-17.4
CCC1C=CCC=C1 + ClCl = CCC1(Cl)C=CCC=C1 + Cl	-33.4	-32.6
COC1C=CCC=C1 + Br = COC1C=CCC(Br)C1	-16.4	-5.3
COC1C=CCC=C1 + O = COC1C=CCC(O)C1	-10.3	1.8
COC1C=CCC=C1 + BrBr = COC1C=CCC(Br)C1Br	-27.2	-15.4
COC1C=CCC=C1 + O = COC1C=CCCC1O	-10.6	1.2
COC1C=CCC=C1 + Br = COC1C=CCCC1Br	-16.0	-4.8
COC1C=CCC=C1 + [H][H] = COC1C=CCCC1	-26.9	-17.8
COC1C=CCC=C1 + ClCl = ClCOC1C=CCC=C1 + Cl	-31.8	-31.2
COC1C=CCC=C1 + Cl = COC1C=CCCC1Cl	-13.8	-2.6
COCC1C=CCC=C1 + Br = COCC1C=CCCC1Br	-16.9	-5.6
COCC1C=CCC=C1 + [H][H] = COCC1C=CCCC1	-27.0	-17.9
COCC1C=CCC=C1 + Br = COCC1C=CCC(Br)C1	-16.7	-5.7
COCC1C=CCC=C1 + O = COCC1C=CCC(O)C1	-9.7	2.5
COCC1C=CCC=C1 + ClCl = COC(Cl)C1C=CCC=C1 + Cl	-34.7	-33.8
COCC1C=CCC=C1 + Cl = COCC1C=CCCC1Cl	-15.0	-3.8
COCC1C=CCC=C1 + O = COCC1C=CCCC1O	-11.6	0.5
COCC1C=CCC=C1 + C = CC1C=CCC=C1 + COC	5.6	4.2
CS(=O)C1C=CCC=C1 + Cl = CS(=O)C1C=CCC(Cl)C1	-13.0	-1.9
CS(=O)C1C=CCC=C1 + Br = CS(=O)C1C=CCC(Br)C1	-14.6	-3.2
CS(=O)C1C=CCC=C1 + ClCl = CS(=O)C1(Cl)C=CCC=C1 + Cl	-28.9	-28.0
CS(=O)C1C=CCC=C1 + BrBr = CS(=O)C1C=CCC(Br)C1Br	-24.8	-12.6
CS(=O)C1C=CCC=C1 + Br = CS(=O)C1C=CCCC1Br	-14.8	-3.5
CS(=O)C1C=CCC=C1 + O = CS(=O)C1C=CCCC1O	-9.3	3.0
CS(=O)C1C=CCC=C1 + [H][H] = CS(=O)C1C=CCCC1	-26.3	-17.1
CS(=O)C1C=CCC=C1 + ClCl = CS(=O)C1C=CC(Cl)C=C1 + Cl	-29.9	-29.1
ClCC1C=CCC=C1 + C = CC1C=CCC=C1 + CCl	4.6	3.3
ClCC1C=CCC=C1 = C=C1C=CCC=C1 + Cl	4.9	-4.9
ClCC1C=CCC=C1 + O = OC1CC=CC(CCl)C1	-9.3	2.3
ClCC1C=CCC=C1 + Br = ClCC1C=CCC(Br)C1	-16.3	-5.2
ClCC1C=CCC=C1 + BrBr = ClCC1C=CCC(Br)C1Br	-28.4	-16.1
ClCC1C=CCC=C1 + Cl = ClCC1C=CCC(Cl)C1	-14.5	-3.4
ClCC1C=CCC=C1 + O = OCC1C=CCC=C1 + Cl	5.7	6.3
ClCC1C=CCC=C1 + O = OC1CCC=CC1CCl	-9.6	2.0
FC1C=CC(Br)C=C1 + Cl = FC1C=CC(Br)C(Cl)C1	-14.1	-2.9
FC1C=CC(Br)C=C1 + O = OC1CC(F)C=CC1Br	-11.1	0.7
FC1C=CC(Br)C=C1 + O = OC1CC(Br)C=CC1F	-10.8	0.9
FC1C=CC(Br)C=C1 + Cl = FC1C=CC(Cl)C=C1 + Br	3.0	3.0
FC1C=CC(Br)C=C1 + ClCl = FC1(Cl)C=CC(Br)C=C1 + Cl	-31.0	-30.1
FC1C=CC(Br)C=C1 + Br = FC1C=CC(Br)C(Br)C1	-16.2	-5.0
FC1C=CC(Br)C=C1 + Br = FC1C=CC(Br)CC1Br	-15.5	-4.4
FC1C=CC(Br)C=C1 + ClCl = FC1C=CC(Cl)(Br)C=C1 + Cl	-25.4	-24.6